Enthalpies of isomers, computed (gas phase, 298.15 K)

C11H11N3O7 (±1.3 kJ/mol):

isomer: relative enthalpy (kJ/mol)
COC(=O)[C@]1(C(=O)O)CN[C@@H](OC(=O)c2ccncn2)O1: 2
COC(=O)[C@]1(C(=O)O)CN[C@H](OC(=O)c2ccncn2)O1: 0

C9H19NO2 (±0.9 kJ/mol):

CO[C@H]1CCCC[C@@H](CCO)N1: 2
CO[C@H]1CCCC[C@H](CCO)N1: 0

C9H12 (±0.8 kJ/mol):

C#CC/C=C\CC1CC1: 8
C#CC/C=C/CC1CC1: 0

C7H9F3O2 (±0.9 kJ/mol):

C=C(C)/C=C\[C@H](O)OC(F)(F)F: 15
C=C(C)/C=C/[C@H](O)OC(F)(F)F: 0

C19H32N2OS (±4 kJ/mol):

CC[C@H]1CCS[C@H](N(C)C)[C@@H]1N(C)c1ccccc1[C@@H](C)CO: 27
CC(C)(C)[C@H]1[C@H](C(C)(C)C)CC[C@]2(CO)c3snnc3CC[C@H]12: 0

C13H21N3OS (±1.2 kJ/mol):

C#C[C@](O)(C(C)C)[C@H](C)n1cc([C@H](C)CS)nn1: 2
C#C[C@](O)(C(C)C)[C@@H](C)n1cc([C@H](C)CS)nn1: 1
C#C[C@](O)(C(C)C)[C@@H](C)n1cc([C@@H](C)CS)nn1: 0
C#C[C@](O)(C(C)C)[C@H](C)n1cc([C@@H](C)CS)nn1: 0

C6H10S2 (±1.5 kJ/mol):

CSC1=C[C@H](SC)C1: 18
C=CS[C@H](C=C)SC: 14
C=C[C@H](S)S/C=C\C: 0

C9H7FO (±2 kJ/mol):

O=C1C[C@H]1c1ccc(F)cc1: 157
O=C=C(CF)c1ccccc1: 78
Cc1cc2ccc(F)cc2o1: 0